**Geometry (calculated, isolated molecules, Å, at the energy minimum)**

13
C4H6N2O
H -1.1982 0.2006 2.6676
H -2.2325 -0.8679 1.9512
C 0.7784 0.5044 -0.6010
C -0.5669 -1.2226 -0.1547
O 0.0554 0.8175 0.5140
N 1.7556 1.4370 -0.9329
C 0.4324 -0.7167 -1.0671
H 2.2548 1.1608 -1.7632
C -0.7621 -0.2476 0.7616
H -1.0670 -2.1735 -0.1903
H 1.3766 2.3654 -1.0539
H 0.8335 -1.2051 -1.9370
N -1.6600 -0.0521 1.8057

Structure: Nc1ccc(N)o1

19
C8H8O3
C -0.2577 0.7700 0.0161
O 2.8072 -1.7527 2.1173
H 0.2611 2.5825 1.1052
H 3.1808 -2.6392 2.1883
H -0.5820 -0.3329 -2.4617
C -1.3334 1.0725 -0.9255
C -1.3656 0.3834 -2.2688
H -3.3939 0.3715 -1.3609
H 2.0836 0.9121 2.3063
C -2.3800 0.0279 -1.2292
C 1.3664 0.6739 1.5418
O 0.2005 -0.5041 0.0404
H -1.6801 0.9741 -3.1147
C 1.8386 -1.8397 1.1788
C 1.1911 -0.5510 0.9744
H -1.6578 2.1014 -0.8927
H -2.2676 -0.9249 -0.7354
C 0.4218 1.5361 0.9180
O 1.5669 -2.8610 0.6022

Structure: O=C(O)c1ccc(C2CC2)o1

14
C5H3NO5
O 2.3400 -0.8251 -2.0204
H 1.4462 2.2842 0.5064
N 2.2852 0.1966 -1.3591
C -0.3953 1.0409 0.9173
C 1.1474 0.3846 -0.5046
O 3.1115 1.0996 -1.3424
C -0.7289 -0.1628 0.3707
O -1.8987 -2.1260 -0.1221
H -2.7057 -2.6053 0.1056
O 0.2193 -0.5788 -0.5107
H -0.9798 1.5800 1.6406
C -1.9096 -1.0028 0.6053
C 0.8495 1.4075 0.3385
O -2.7810 -0.6927 1.3748

Structure: O=C(O)c1ccc([N+](=O)[O-])o1

13
C6H4O3
H -2.2613 -0.0339 1.0098
O -0.5578 -1.3075 3.1304
C -0.1227 -0.4255 0.9989
H -1.7134 0.9886 -1.4894
H 1.3171 -1.2982 2.3664
O 0.8787 -0.2098 0.1070
C -1.0348 0.5451 -0.7833
C 0.2470 -1.0602 2.2613
C -1.3161 0.0199 0.5003
O 0.8028 1.2411 -3.1023
C 0.3097 0.3815 -0.9751
H 2.2541 0.4459 -1.9368
C 1.1965 0.7130 -2.0872

Structure: O=Cc1ccc(C=O)o1